Reaction thermochemistry (calculated, isolated molecules, 298.15 K, from a machine-learned potential, ±0.8 kcal/mol)

| reaction | ΔH (kcal/mol) | Gibbs energy of reaction (kcal/mol) |
| --- | --- | --- |
| CC(=O)c1cnc(S)cn1 + nitric acid (O[N+](=O)[O-]) = CC(=O)c1ncc(S)nc1[N+](=O)[O-] + water (O) | -20.8 | -19.2 |
| CC(=O)c1cnc(S)cn1 + hydroxylamine (NO) = CC(=NO)c1cnc(S)cn1 + water (O) | -11.2 | -9.8 |
| CC(=O)c1cnccn1 + nitric acid (O[N+](=O)[O-]) = CC(=O)c1cnc([N+](=O)[O-])cn1 + water (O) | -25.3 | -24.1 |
| CC(=O)c1cnccn1 + water (O) = CC(O)(O)c1cnccn1 | -4.7 | 7.3 |
| CC(C)(C)c1cnc(C#N)cn1 + water (O) = CC(C)(C)c1cnc(C(N)=O)cn1 | -24.4 | -13.0 |
| CC(C)(C)c1cnc(C(C)(C)C)cn1 + nitric acid (O[N+](=O)[O-]) = CC(C)(C)c1cnc(C(C)(C)C)c([N+](=O)[O-])n1 + water (O) | -23.8 | -22.7 |
| CC(C)(C)c1cnc(C(F)(F)F)cn1 + chlorine (ClCl) = CC(C)(CCl)c1cnc(C(F)(F)F)cn1 + hydrogen chloride (Cl) | -28.7 | -27.9 |
| CC(C)(C)c1cnc(C(F)(F)F)cn1 + methane (C) = ethane (CC) + CC(C)c1cnc(C(F)(F)F)cn1 | 4.1 | 2.5 |
| CC(C)(C)c1cnc(C=O)cn1 + water (O) = CC(C)(C)c1cnc(C(O)O)cn1 | -6.1 | 5.3 |
| CC(C)(C)c1cnc(C=O)cn1 + nitric acid (O[N+](=O)[O-]) = CC(C)(C)c1cnc(C=O)c([N+](=O)[O-])n1 + water (O) | -21.9 | -20.5 |
| CC(C)(C)c1cnc(CN)cn1 + nitric acid (O[N+](=O)[O-]) = CC(C)(C)c1cnc(CN)c([N+](=O)[O-])n1 + water (O) | -27.5 | -25.4 |
| CC(C)(C)c1cnc(CN)cn1 + chlorine (ClCl) = CC(C)(C)c1cnc(CN)c(Cl)n1 + hydrogen chloride (Cl) | -31.6 | -30.8 |
| CC(C)(C)c1cnc(Cc2ccccc2)cn1 + chlorine (ClCl) = CC(C)(CCl)c1cnc(Cc2ccccc2)cn1 + hydrogen chloride (Cl) | -29.0 | -28.2 |
| CC(C)(C)c1cnc(N)cn1 + nitric acid (O[N+](=O)[O-]) = CC(C)(C)c1ncc(N)nc1[N+](=O)[O-] + water (O) | -23.5 | -22.1 |
| CC(C)(C)c1cnc(N)cn1 + chlorine (ClCl) = CC(C)(C)c1ncc(N)nc1Cl + hydrogen chloride (Cl) | -27.0 | -26.3 |
| CC(C)(C)c1cnc(O)cn1 + chlorine (ClCl) = CC(C)(C)c1ncc(O)nc1Cl + hydrogen chloride (Cl) | -26.2 | -25.5 |
| CC(C)(C)c1cnc(O)cn1 + chlorine (ClCl) = CC(C)(CCl)c1cnc(O)cn1 + hydrogen chloride (Cl) | -29.1 | -28.5 |
| CC(C)(C)c1cnc(S(C)(=O)=O)cn1 + chlorine (ClCl) = CC(C)(C)c1cnc(S(C)(=O)=O)c(Cl)n1 + hydrogen chloride (Cl) | -26.6 | -25.8 |
| CC(C)(C)c1cnc(S(C)(=O)=O)cn1 + methane (C) = ethane (CC) + CC(C)c1cnc(S(C)(=O)=O)cn1 | 4.2 | 2.5 |
| CC(C)(C)c1cnc(S)cn1 + nitric acid (O[N+](=O)[O-]) = CC(C)(C)c1cnc(S)c([N+](=O)[O-])n1 + water (O) | -24.7 | -23.0 |
| CC(C)(C)c1cnc(S)cn1 + nitric acid (O[N+](=O)[O-]) = CC(C)(C)c1ncc(S)nc1[N+](=O)[O-] + water (O) | -22.2 | -20.7 |